# Electron affinities of radicals (calculated, isolated molecules, 298.15 K, machine-learned potential, ±2 kJ/mol)

{"radical": "[NH]C(=O)c1cccc(C(=O)OCN)c1", "anion": "[NH-]C(=O)c1cccc(C(=O)OCN)c1", "electron_affinity_kj_per_mol": 315}